# Bond lengths and angles (calculated, gas phase, atoms numbered as in the SMILES, hydrogens last)

## C=C/C=C(/F)C(=O)C(=C)C

| bond | length (Å) |
| --- | --- |
| C1=C2 | 1.340 |
| C2-C3 | 1.449 |
| C3=C4 | 1.339 |
| C4-F5 | 1.351 |
| C4-C6 | 1.492 |
| C6=O7 | 1.219 |
| C6-C8 | 1.488 |
| C8=C9 | 1.338 |
| C8-C10 | 1.498 |

| angle | value (degrees) |
| --- | --- |
| C1-C2-C3 | 121.5 |
| C2-C3-C4 | 126.4 |
| C3-C4-F5 | 117.9 |
| C3-C4-C6 | 127.3 |
| F5-C4-C6 | 114.8 |
| C4-C6-O7 | 119.3 |
| C4-C6-C8 | 120.5 |
| O7-C6-C8 | 120.2 |
| C6-C8-C9 | 121.5 |
| C6-C8-C10 | 115.1 |
| C9-C8-C10 | 123.2 |

## C=C/C=C(\F)C(=O)C(=C)C

| bond | length (Å) |
| --- | --- |
| C1=C2 | 1.340 |
| C2-C3 | 1.447 |
| C3=C4 | 1.338 |
| C4-F5 | 1.348 |
| C4-C6 | 1.491 |
| C6=O7 | 1.219 |
| C6-C8 | 1.488 |
| C8=C9 | 1.339 |
| C8-C10 | 1.499 |

| angle | value (degrees) |
| --- | --- |
| C1-C2-C3 | 122.4 |
| C2-C3-C4 | 124.3 |
| C3-C4-F5 | 119.9 |
| C3-C4-C6 | 123.1 |
| F5-C4-C6 | 117.1 |
| C4-C6-O7 | 118.1 |
| C4-C6-C8 | 122.0 |
| O7-C6-C8 | 119.9 |
| C6-C8-C9 | 122.4 |
| C6-C8-C10 | 114.6 |
| C9-C8-C10 | 122.8 |

## C=C/C=C(/F)C(=O)C(N)=O

| bond | length (Å) |
| --- | --- |
| C1=C2 | 1.340 |
| C2-C3 | 1.447 |
| C3=C4 | 1.342 |
| C4-F5 | 1.340 |
| C4-C6 | 1.478 |
| C6=O7 | 1.215 |
| C6-C8 | 1.536 |
| C8-N9 | 1.351 |
| C8=O10 | 1.211 |

| angle | value (degrees) |
| --- | --- |
| C1-C2-C3 | 121.3 |
| C2-C3-C4 | 126.5 |
| C3-C4-F5 | 118.9 |
| C3-C4-C6 | 127.1 |
| F5-C4-C6 | 114.1 |
| C4-C6-O7 | 122.8 |
| C4-C6-C8 | 117.6 |
| O7-C6-C8 | 119.4 |
| C6-C8-N9 | 112.3 |
| C6-C8-O10 | 121.6 |
| N9-C8-O10 | 126.1 |

## C=C/C=C(\F)C(=O)C(N)=O

| bond | length (Å) |
| --- | --- |
| C1=C2 | 1.340 |
| C2-C3 | 1.446 |
| C3=C4 | 1.343 |
| C4-F5 | 1.340 |
| C4-C6 | 1.468 |
| C6=O7 | 1.215 |
| C6-C8 | 1.545 |
| C8-N9 | 1.343 |
| C8=O10 | 1.216 |

| angle | value (degrees) |
| --- | --- |
| C1-C2-C3 | 121.8 |
| C2-C3-C4 | 123.3 |
| C3-C4-F5 | 119.8 |
| C3-C4-C6 | 128.1 |
| F5-C4-C6 | 112.1 |
| C4-C6-O7 | 120.9 |
| C4-C6-C8 | 120.6 |
| O7-C6-C8 | 118.5 |
| C6-C8-N9 | 110.8 |
| C6-C8-O10 | 124.3 |
| N9-C8-O10 | 124.9 |

## C=C/C=C(/F)C(=O)CC(=O)O

| bond | length (Å) |
| --- | --- |
| C1=C2 | 1.340 |
| C2-C3 | 1.447 |
| C3=C4 | 1.340 |
| C4-F5 | 1.353 |
| C4-C6 | 1.480 |
| C6=O7 | 1.212 |
| C6-C8 | 1.514 |
| C8-C9 | 1.506 |
| C9=O10 | 1.201 |
| C9-O11 | 1.345 |

| angle | value (degrees) |
| --- | --- |
| C1-C2-C3 | 121.0 |
| C2-C3-C4 | 126.6 |
| C3-C4-F5 | 118.1 |
| C3-C4-C6 | 129.2 |
| F5-C4-C6 | 112.7 |
| C4-C6-O7 | 122.3 |
| C4-C6-C8 | 116.2 |
| O7-C6-C8 | 121.5 |
| C6-C8-C9 | 110.9 |
| C8-C9-O10 | 125.2 |
| C8-C9-O11 | 111.4 |
| O10-C9-O11 | 123.4 |

## C=C/C=C(\F)C(=O)CC(=O)O

| bond | length (Å) |
| --- | --- |
| C1=C2 | 1.339 |
| C2-C3 | 1.446 |
| C3=C4 | 1.337 |
| C4-F5 | 1.349 |
| C4-C6 | 1.480 |
| C6=O7 | 1.211 |
| C6-C8 | 1.513 |
| C8-C9 | 1.506 |
| C9=O10 | 1.201 |
| C9-O11 | 1.345 |

| angle | value (degrees) |
| --- | --- |
| C1-C2-C3 | 122.4 |
| C2-C3-C4 | 124.5 |
| C3-C4-F5 | 121.0 |
| C3-C4-C6 | 124.8 |
| F5-C4-C6 | 114.2 |
| C4-C6-O7 | 121.3 |
| C4-C6-C8 | 116.7 |
| O7-C6-C8 | 122.0 |
| C6-C8-C9 | 111.0 |
| C8-C9-O10 | 125.2 |
| C8-C9-O11 | 111.4 |
| O10-C9-O11 | 123.4 |